## Enthalpies of isomers (calculated, isolated molecules, 298.15 K)

### C8H13ClN2O2 (±0.6 kcal/mol)

isomer: ΔH relative to the lowest isomer listed (kcal/mol)
N#C[C@]1(C[C@@H](Cl)OCO)CCCN1: 23.4
O=C(O)[C@H]1C[C@H](Cl)[C@@H]2CNCN[C@@H]21: 0.0

### C7H6F3N (±0.2 kcal/mol)

C=C(/C=C\CC#N)C(F)(F)F: 3.1
C=C(/C=C/CC#N)C(F)(F)F: 0.0

### C10H21BN2O4S (±0.3 kcal/mol)

N[C@H](NO)OB(O)C[C@H]1SCC[C@H]2CCCO[C@H]21: 1.9
N[C@H](NO)OB(O)C[C@@H]1SCC[C@H]2CCCO[C@H]21: 5.5
N[C@H](NO)OB(O)C[C@H]1SCC[C@@H]2CCCO[C@H]21: 0.0
N[C@H](NO)OB(O)C[C@H]1SCC[C@H]2CCCO[C@@H]21: 3.3

### C12H20OSi (±0.2 kcal/mol)

C#CC/C=C\CO[C@H](C=C)[Si](C)(C)C: 0.9
C#CC/C=C/CO[C@H](C=C)[Si](C)(C)C: 0.0

### C12H8F3NO5S (±0.3 kcal/mol)

C#CO/N=C\c1cc(S)c(C(=O)O)cc1OCOC(F)(F)F: 1.6
C#CO/N=C/c1cc(S)c(C(=O)O)cc1OCOC(F)(F)F: 0.0

### C14H16O2 (±0.3 kcal/mol)

C=C(C)/C(O)=C/C(=O)CCc1ccccc1: 0.0
C=C(C)/C(O)=C\C(=O)CCc1ccccc1: 12.5

### C14H17N5O5 (±0.3 kcal/mol)

COC(=O)c1nc(N(C(C)=O)C(N)=O)c(/C=N/O)c2c1NCCC2: 0.0
COC(=O)c1nc(N(C(C)=O)C(N)=O)c(/C=N\O)c2c1NCCC2: 0.0

### C2H4ClFOS (±0.16 kcal/mol)

C[S@](=O)[C@@H](F)Cl: 0.4
C[S@](=O)[C@H](F)Cl: 0.0